Bond lengths and angles of CC(=O)N[C@@H]1CC[C@@H]1OC(C)=O (calculated, isolated molecules, atoms numbered as in the SMILES, hydrogens last)

bond: length (Å)
- C1-C2: 1.509
- C2=O3: 1.219
- C2-N4: 1.360
- N4-C5: 1.437
- C5-C6: 1.540
- C6-C7: 1.548
- C7-C8: 1.535
- C8-O9: 1.439
- O9-C10: 1.340
- C10-C11: 1.498
- C10=O12: 1.208
- C8-C5: 1.542
- C1-H13: 1.088
- C1-H14: 1.087
- C1-H15: 1.088
- N4-H16: 1.007
- C5-H17: 1.094
- C6-H18: 1.088
- C6-H19: 1.084
- C7-H20: 1.086
- C7-H21: 1.088
- C8-H22: 1.086
- C11-H23: 1.088
- C11-H24: 1.088
- C11-H25: 1.084

angle: value (degrees)
- C1-C2-O3: 122.3
- C1-C2-N4: 115.6
- O3-C2-N4: 122.1
- C2-N4-C5: 120.0
- N4-C5-C6: 119.9
- N4-C5-C8: 118.1
- C6-C5-C8: 88.5
- C5-C6-C7: 87.3
- C6-C7-C8: 88.5
- C7-C8-O9: 106.7
- C7-C8-C5: 87.7
- O9-C8-C5: 113.0
- C8-O9-C10: 116.1
- O9-C10-C11: 111.2